Computed geometry of C[C@](CCl)(CC#N)[C@H]1CSc2c(ccnc2NO)[C@@H]1C(=O)CCl, C15H17Cl2N3O2S (isolated molecules, Å, at the energy minimum)

40
C15H17Cl2N3O2S
C 0.4565 -1.0216 -3.3965
C 0.7139 -0.0200 -2.2680
C 0.8380 1.3822 -2.8684
Cl 2.2379 1.5478 -3.9664
C 2.0247 -0.4459 -1.5684
C 2.6628 0.6045 -0.7767
N 3.1526 1.4554 -0.1659
C -0.5172 0.0087 -1.3179
C -1.0005 -1.4037 -0.9709
S -2.1550 -1.4369 0.4275
C -0.9640 -0.8714 1.5864
C -0.1118 0.1637 1.2349
C 0.8929 0.5359 2.1386
C 0.9778 -0.1357 3.3420
N 0.1480 -1.1285 3.7000
C -0.7983 -1.4856 2.8426
N -1.6832 -2.4648 3.2596
O -1.2292 -3.1964 4.3779
C -0.3522 0.8993 -0.0612
C -1.5758 1.8326 0.0779
O -2.3547 2.0206 -0.8240
C -1.7299 2.5994 1.3778
Cl -0.3582 3.7272 1.5425
H 1.2170 -0.9192 -4.1681
H 0.4817 -2.0478 -3.0328
H -0.5184 -0.8420 -3.8511
H 0.9722 2.1455 -2.1068
H -0.0496 1.6133 -3.4519
H 2.7452 -0.7521 -2.3268
H 1.8466 -1.3059 -0.9217
H -1.3206 0.4744 -1.8933
H -1.5371 -1.8411 -1.8096
H -0.1774 -2.0690 -0.7081
H 1.5834 1.3309 1.9023
H 1.7423 0.1201 4.0625
H -1.9183 -3.1221 2.5258
H -0.4602 -2.6715 4.6673
H 0.4799 1.5942 -0.1905
H -2.6423 3.1824 1.3360
H -1.7193 1.9431 2.2433

Rotational constants (GHz): 0.296, 0.154, 0.138